# Tautomers (computed, isolated molecules, 298.15 K, ±0.018 eV)

tautomer A: tautomer B; ΔH (A to B) (eV); ΔG (A to B) (eV)
- C=C(O)Cc1ccco1: CC(=O)Cc1ccco1; -0.512; -0.549
- CC(O)=Cc1ccco1: CC(=O)Cc1ccco1; -0.140; -0.183